# Heats of reaction, computed (gas phase, 298.15 K, ±1.8 to 4 kJ/mol)

reaction	type	ΔH (kJ/mol)	ΔG (kJ/mol)
NCS(=O)(=O)NCF + chlorine (ClCl) = NCS(=O)(=O)NC(F)Cl + hydrogen chloride (Cl)	chlorination of a saturated carbon	-114.4	-112.6
CN=C(C)Cl + methane (C) = ethane (CC) + CN=CCl	exchange of groups with methane	39.0	36.0
CCc1ccc2ccc(SC)cc2n1 + chlorine (ClCl) = CCc1ccc2ccc(SC)c(Cl)c2n1 + hydrogen chloride (Cl)	chlorination of the aromatic ring	-103.1	-101.1
N#CC1CN(Cc2ccccc2)CCO1 + chlorine (ClCl) = N#CC1CN(Cc2ccccc2)C(Cl)CO1 + hydrogen chloride (Cl)	chlorination of a saturated carbon	-121.2	-119.3
N#CC(O)(CCO)Cc1ccncc1 + water (O) = NC(=O)C(O)(CCO)Cc1ccncc1	addition of water to the C≡N bond	-99.8	-50.6
O=C(O)CC1C=COC=C1 + hydrogen bromide (Br) = O=C(O)CC1C=COC(Br)C1	addition of hydrogen bromide to the C=C bond	-63.0	-15.8
CC(C)C(C)CCCc1ccccc1 + chlorine (ClCl) = CC(CCCc1ccccc1)C(C)(C)Cl + hydrogen chloride (Cl)	chlorination of a saturated carbon	-140.3	-133.8
CN(C)C1CC(=O)N(C2CC2)C1 + chlorine (ClCl) = CN(C)C1CC(=O)N(C2(Cl)CC2)C1 + hydrogen chloride (Cl)	chlorination of a saturated carbon	-128.1	-124.2
C=CC=C(C=O)c1ccc(OC)cc1 + hydrogen chloride (Cl) = COc1ccc(C(C=O)=CC(C)Cl)cc1	addition of hydrogen chloride to the C=C bond	-42.0	1.8
N#CC=CP + hydrogen chloride (Cl) = N#CCC(P)Cl	addition of hydrogen chloride to the C=C bond	-46.0	-1.4
C=CCNc1cccc(Cl)c1 + chlorine (ClCl) = C=CC(Cl)Nc1cccc(Cl)c1 + hydrogen chloride (Cl)	chlorination of a saturated carbon	-135.2	-132.7
O=CCNc1cccc(S)c1 + methane (C) = acetaldehyde (CC=O) + CNc1cccc(S)c1	exchange of groups with methane	16.9	7.1